Conformers (computed, isolated molecules, atoms numbered as in the SMILES, hydrogens last, ±0.1 kcal/mol):

CN(CNCF)[C@@]1(F)CCN(C#CO)[C@H](/C(=N/O)NO)O1:

| conformer | shape | energy above the lowest (kcal/mol) |
| --- | --- | --- |
| 1 | C1-N2-C3-N4 77°; N2-C3-N4-C5 70°; C3-N4-C5-F6 61°; C1-N2-C7-F8 71°; N11-C15-C16-N17 12°; hydrogen bond O20-H···O18 1.98 Å | 0.00 |
| 2 | C1-N2-C3-N4 -74°; N2-C3-N4-C5 166°; C3-N4-C5-F6 61°; C1-N2-C7-F8 168°; N11-C15-C16-N17 21°; hydrogen bond N19-H···O21 2.23 Å; hydrogen bond O20-H···O18 2.00 Å | 0.44 |
| 3 | C1-N2-C3-N4 -63°; N2-C3-N4-C5 177°; C3-N4-C5-F6 62°; C1-N2-C7-F8 60°; N11-C15-C16-N17 -164° | 0.54 |
| 4 | C1-N2-C3-N4 74°; N2-C3-N4-C5 -170°; C3-N4-C5-F6 -62°; C1-N2-C7-F8 74°; N11-C15-C16-N17 118° | 1.22 |
| 5 | C1-N2-C3-N4 75°; N2-C3-N4-C5 -168°; C3-N4-C5-F6 -61°; C1-N2-C7-F8 -54°; N11-C15-C16-N17 16°; hydrogen bond O20-H···O18 1.99 Å | 1.98 |

CC(C)c1ccccc1C(F)(F)F:

| conformer | shape | energy above the lowest (kcal/mol) |
| --- | --- | --- |
| 1 | C1-C2-C4-C5 62°; C8-C9-C10-F11 0° | 0.00 |
| 2 | C1-C2-C4-C5 95°; C8-C9-C10-F11 103° | 4.25 |

C=CC[C@@H](Br)NC(C)=O:

| conformer | shape | energy above the lowest (kcal/mol) |
| --- | --- | --- |
| 1 | C1-C2-C3-C4 -110°; C2-C3-C4-Br5 -68°; C3-C4-N6-C7 156°; C4-N6-C7-C8 171° | 0.00 |
| 2 | C1-C2-C3-C4 115°; C2-C3-C4-Br5 61°; C3-C4-N6-C7 153°; C4-N6-C7-C8 172° | 1.73 |
| 3 | C1-C2-C3-C4 -8°; C2-C3-C4-Br5 169°; C3-C4-N6-C7 137°; C4-N6-C7-C8 174° | 1.78 |
| 4 | C1-C2-C3-C4 121°; C2-C3-C4-Br5 173°; C3-C4-N6-C7 163°; C4-N6-C7-C8 -13° | 2.68 |
| 5 | C1-C2-C3-C4 116°; C2-C3-C4-Br5 179°; C3-C4-N6-C7 -50°; C4-N6-C7-C8 -171° | 3.51 |

19
C=CC[C@@H](Br)NC(C)=O conformer 1, 0.00 kcal/mol
C 1.374 1.857 -1.560
C 1.334 0.532 -1.698
C 0.067 -0.246 -1.877
C -0.292 -1.085 -0.660
Br 1.063 -2.542 -0.457
N -0.382 -0.304 0.509
C -1.140 -0.707 1.585
C -0.953 0.122 2.828
O -1.891 -1.656 1.519
H 2.311 2.379 -1.424
H 0.472 2.454 -1.600
H 2.252 -0.042 -1.658
H 0.144 -0.910 -2.736
H -0.766 0.440 -2.047
H -1.214 -1.640 -0.786
H 0.319 0.407 0.643
H -0.843 1.180 2.595
H -0.051 -0.211 3.341
H -1.804 -0.028 3.482

19
C=CC[C@@H](Br)NC(C)=O conformer 2, 1.73 kcal/mol
C -1.618 2.212 -2.353
C -0.461 1.594 -2.123
C 0.025 1.249 -0.751
C 0.130 -0.244 -0.493
Br 1.438 -1.044 -1.769
N 0.511 -0.521 0.840
C 0.158 -1.707 1.450
C 0.796 -1.929 2.796
O -0.634 -2.474 0.948
H -1.938 2.444 -3.359
H -2.273 2.503 -1.542
H 0.175 1.312 -2.952
H -0.668 1.647 -0.006
H 1.005 1.700 -0.571
H -0.788 -0.778 -0.711
H 1.302 -0.021 1.207
H 1.874 -1.781 2.748
H 0.580 -2.940 3.122
H 0.387 -1.223 3.519

19
C=CC[C@@H](Br)NC(C)=O conformer 3, 1.78 kcal/mol
C 1.218 -0.144 1.950
C 0.426 0.923 2.060
C -0.895 1.132 1.374
C -1.225 0.069 0.347
Br -3.124 0.290 -0.189
N -0.389 0.118 -0.795
C 0.136 -1.014 -1.360
C 0.883 -0.803 -2.649
O 0.015 -2.108 -0.844
H 2.137 -0.197 2.515
H 0.985 -0.986 1.312
H 0.724 1.729 2.721
H -0.914 2.113 0.892
H -1.689 1.153 2.121
H -1.183 -0.937 0.748
H -0.304 0.992 -1.284
H 1.029 0.247 -2.891
H 0.321 -1.278 -3.451
H 1.848 -1.299 -2.577

19
C=CC[C@@H](Br)NC(C)=O conformer 4, 2.68 kcal/mol
C 1.125 -0.070 -2.822
C -0.001 0.056 -2.124
C -0.563 -1.016 -1.240
C -0.694 -0.541 0.198
Br -1.662 -1.982 1.215
N 0.552 -0.233 0.768
C 0.765 0.514 1.910
C -0.411 1.289 2.438
O 1.864 0.541 2.421
H 1.711 -0.979 -2.783
H 1.487 0.727 -3.454
H -0.566 0.980 -2.185
H 0.072 -1.903 -1.265
H -1.553 -1.316 -1.583
H -1.377 0.296 0.288
H 1.339 -0.810 0.511
H -1.235 0.620 2.682
H -0.761 2.007 1.696
H -0.091 1.819 3.328

CP(C)/C=N\C(=O)CO:

| conformer | shape | energy above the lowest (kcal/mol) |
| --- | --- | --- |
| 1 | C1-P2-C4-N5 171°; C4-N5-C6-O7 79°; N5-C6-C8-O9 -176°; C6-C8-O9-H19 0°; hydrogen bond O9-H···O7 2.06 Å | 0.00 |
| 2 | C1-P2-C4-N5 89°; C4-N5-C6-O7 -67°; N5-C6-C8-O9 -20°; C6-C8-O9-H19 52° | 2.80 |

19
CP(C)/C=N\C(=O)CO conformer 1, 0.00 kcal/mol
C -1.073 -2.180 1.495
P -0.045 -1.146 0.382
C -0.716 -1.657 -1.252
C -0.984 0.429 0.561
N -0.615 1.561 0.108
C 0.579 1.685 -0.605
O 0.700 1.368 -1.768
C 1.703 2.348 0.155
O 2.825 2.517 -0.660
H -2.136 -2.112 1.262
H -0.910 -1.880 2.529
H -0.758 -3.218 1.396
H -0.305 -1.004 -2.018
H -1.804 -1.613 -1.281
H -0.395 -2.680 -1.447
H -1.929 0.410 1.109
H 1.935 1.716 1.019
H 1.343 3.308 0.534
H 2.585 2.148 -1.520

19
CP(C)/C=N\C(=O)CO conformer 2, 2.80 kcal/mol
C 0.017 -2.207 0.797
P -0.983 -0.803 0.156
C -2.283 -0.727 1.451
C 0.061 0.578 0.792
N 1.038 1.118 0.178
C 1.454 0.625 -1.070
O 1.958 -0.464 -1.217
C 1.365 1.637 -2.194
O 0.496 2.713 -1.937
H 0.931 -2.277 0.213
H -0.563 -3.121 0.666
H 0.264 -2.092 1.852
H -1.865 -0.716 2.458
H -2.896 0.161 1.305
H -2.928 -1.598 1.349
H -0.188 0.996 1.770
H 0.995 1.117 -3.074
H 2.386 1.969 -2.406
H 0.739 3.092 -1.089